Conformers of CC(C)[C@H]1C[C@@H]2CCN[C@H](F)[C@@]2(O)[C@@H]1C(C)C, computed (isolated molecules, atoms numbered as in the SMILES, hydrogens last, machine-learned potential, ±0.1 kcal/mol):

{"conformer": "1", "shape": "C1-C2-C4-C5 -63°; C10-C12-O13-H35 -31°; C12-C14-C15-C16 -90°; C5 on C6 equatorial; F11 on C10 equatorial; O13 on C12 axial; C14 on C12 equatorial; hydrogen bond O13-H···N9 2.18 Å", "delta_e_kcal_per_mol": 0.00}
{"conformer": "2", "shape": "C1-C2-C4-C5 -52°; C10-C12-O13-H35 33°; C12-C14-C15-C16 -172°", "delta_e_kcal_per_mol": 0.32}
{"conformer": "3", "shape": "C1-C2-C4-C5 -58°; C10-C12-O13-H35 67°; C12-C14-C15-C16 141°; C5 on C6 equatorial; F11 on C10 equatorial; O13 on C12 axial; C14 on C12 equatorial", "delta_e_kcal_per_mol": 1.13}
{"conformer": "4", "shape": "C1-C2-C4-C5 -64°; C10-C12-O13-H35 37°; C12-C14-C15-C16 -90°", "delta_e_kcal_per_mol": 1.57}
{"conformer": "5", "shape": "C1-C2-C4-C5 67°; C10-C12-O13-H35 67°; C12-C14-C15-C16 148°; C5 on C6 equatorial; F11 on C10 equatorial; O13 on C12 axial; C14 on C12 equatorial", "delta_e_kcal_per_mol": 2.47}